Computed proton affinities (gas phase, 298.15 K, ±0.4 kcal/mol):

Oc1coc(S)n1:

ion formed: atom | proton affinity (kcal/mol)
Oc1coc(S)[nH+]1: N | 209.5
Oc1coc([SH2+])n1: S | 171.9
[OH2+]c1coc(S)n1: O | 168.0

Oc1nc(F)co1:

Oc1[nH+]c(F)co1: N | 201.5
[OH2+]c1nc(F)co1: O | 149.9